Bond lengths and angles, calculated (gas phase, atoms numbered as in the SMILES, hydrogens last)

C[C@]1([N+](=O)[O-])CC[C@H]2C[C@H](S(N)(=O)=O)[C@]21OCF

bond	length (Å)
C1-C2	1.520
C2-N3	1.515
N3=O4	1.222
N3-O5	1.220
C2-C6	1.526
C6-C7	1.529
C7-C8	1.524
C8-C9	1.547
C9-C10	1.544
C10-S11	1.769
S11-N12	1.628
S11=O13	1.427
S11=O14	1.433
C10-C15	1.561
C15-O16	1.414
O16-C17	1.379
C17-F18	1.385
C15-C2	1.552
C15-C8	1.568

angle	value (degrees)
C1-C2-N3	106.3
C1-C2-C6	112.3
C1-C2-C15	112.5
N3-C2-C6	111.8
N3-C2-C15	109.5
C6-C2-C15	104.6
C2-N3-O4	118.7
C2-N3-O5	116.3
O4-N3-O5	125.0
C2-C6-C7	103.1
C6-C7-C8	103.8
C7-C8-C9	114.9
C7-C8-C15	106.3
C9-C8-C15	89.7

C[C@]1([N+](=O)[O-])CC[C@@H]2C[C@H](S(N)(=O)=O)[C@@]21OCF

bond	length (Å)
C1-C2	1.510
C2-N3	1.542
N3=O4	1.226
N3-O5	1.215
C2-C6	1.532
C6-C7	1.534
C7-C8	1.530
C8-C9	1.545
C9-C10	1.534
C10-S11	1.769
S11-N12	1.644
S11=O13	1.433
S11=O14	1.427
C10-C15	1.569
C15-O16	1.419
O16-C17	1.372
C17-F18	1.390
C15-C2	1.545
C15-C8	1.576

angle	value (degrees)
C1-C2-N3	107.8
C1-C2-C6	115.2
C1-C2-C15	117.8
N3-C2-C6	106.2
N3-C2-C15	104.8
C6-C2-C15	104.0
C2-N3-O4	117.4
C2-N3-O5	118.5
O4-N3-O5	124.1
C2-C6-C7	106.1
C6-C7-C8	104.8
C7-C8-C9	113.8
C7-C8-C15	106.9
C9-C8-C15	90.4